A relaxed molecule: computed positions (bohr); atoms in the order of the SMILES, hydrogens last

16
C4H8N2OSi
C 0.139 2.344 -6.075
C -1.016 1.632 -3.672
C -2.012 1.062 -1.704
N -3.048 0.391 0.527
C -1.728 -0.663 2.527
O -2.795 -1.243 4.481
N 0.799 -1.003 2.180
Si 2.528 -2.315 4.660
H -1.013 3.765 -7.016
H 2.007 3.151 -5.773
H 0.323 0.727 -7.331
H -4.910 0.616 0.827
H 1.537 -0.470 0.510
H 1.629 -4.872 5.262
H 2.428 -0.696 6.914
H 5.133 -2.426 3.678

SMILES: CC#CNC(=O)N[SiH3]